# Reaction enthalpies from bond strengths, computed (gas phase, 298.15 K, bond dissociation enthalpies in kJ/mol, ±3 kJ/mol)

ClCc1cccc(Cc2ccccc2)c1 + ClCl -> Clc1cccc(Cc2ccccc2)c1 + ClCCl; broken C-C in ClCc1cccc(Cc2ccccc2)c1 421.6, Cl-Cl in ClCl 242.0; formed C-Cl in Clc1cccc(Cc2ccccc2)c1 405.5, C-Cl in ClCCl 329.8; ΔH 663.6 - 735.3 = -71.7 kJ/mol